## Computed tautomers (isolated molecules, 298.15 K, ±1.5 to 4 kJ/mol)

tautomer A	tautomer B	ΔH (A to B) (kJ/mol)	ΔG (A to B) (kJ/mol)	B at equilibrium (%)
C=Cc1[nH]c(C(C=C)OC(C)C(C)=O)nc1C(F)(F)F	C=Cc1nc(C(C=C)OC(C)C(C)=O)[nH]c1C(F)(F)F	6	6	8
C=Cc1[nH]c(C(C=C)OC(C)C(C)=O)nc1C(F)(F)F	C=CC(OC(C)C(C)=O)C1=NC(=CC)C(C(F)(F)F)=N1	66	64	<1
C=Cc1[nH]c(C(C=C)OC(C)C(C)=O)nc1C(F)(F)F	C=Cc1nc(C(C=C)OC(C)C(=C)O)[nH]c1C(F)(F)F	55	59	<1
C=Cc1[nH]c(C(C=C)OC(C)C(C)=O)nc1C(F)(F)F	C=CC(OC(C)=C(C)O)C1=NC(=CC)C(C(F)(F)F)=N1	94	93	<1
C#Cc1coc(O)n1	C#Cc1coc(=O)[nH]1	-41	-42	>99